# Effects of one substituent (computed, gas phase, 298.15 K, from a machine-learned potential, ±0.02 eV)

## Bond dissociation enthalpy

substituent,molecule,product,bond dissociation enthalpy (eV)
trifluoromethyl,O=C(CO)C(O)C(F)(F)F,O=C([CH]O)C(O)C(F)(F)F + [H],3.426
trifluoromethoxy,O=C(CO)C(O)OC(F)(F)F,O=C([CH]O)C(O)OC(F)(F)F + [H],3.431
chloromethyl,O=C(CO)C(O)CCl,O=C([CH]O)C(O)CCl + [H],3.442
acetyl,CC(=O)C(O)C(=O)CO,CC(=O)C(O)C(=O)[CH]O + [H],3.445
fluoromethyl,O=C(CO)C(O)CF,O=C([CH]O)C(O)CF + [H],3.451
cyano,N#CC(O)C(=O)CO,N#CC(O)C(=O)[CH]O + [H],3.452
phenoxy,O=C(CO)C(O)Oc1ccccc1,O=C([CH]O)C(O)Oc1ccccc1 + [H],3.456
methoxy,COC(O)C(=O)CO,COC(O)C(=O)[CH]O + [H],3.469
benzyl,O=C(CO)C(O)Cc1ccccc1,O=C([CH]O)C(O)Cc1ccccc1 + [H],3.471
4-(trifluoromethyl)phenyl,O=C(CO)C(O)c1ccc(C(F)(F)F)cc1,O=C([CH]O)C(O)c1ccc(C(F)(F)F)cc1 + [H],3.480
isopropenyl,C=C(C)C(O)C(=O)CO,C=C(C)C(O)C(=O)[CH]O + [H],3.484
2-thienyl,O=C(CO)C(O)c1cccs1,O=C([CH]O)C(O)c1cccs1 + [H],3.488
4-fluorophenyl,O=C(CO)C(O)c1ccc(F)cc1,O=C([CH]O)C(O)c1ccc(F)cc1 + [H],3.488
dihydroxyboryl,O=C(CO)C(O)B(O)O,O=C([CH]O)C(O)B(O)O + [H],3.494
4-methylphenyl,Cc1ccc(C(O)C(=O)CO)cc1,Cc1ccc(C(O)C(=O)[CH]O)cc1 + [H],3.495
ethyl,CCC(O)C(=O)CO,CCC(O)C(=O)[CH]O + [H],3.501
H,O=C(CO)CO,O=C([CH]O)CO + [H],3.504
carboxy,O=C(O)C(O)C(=O)CO,O=C(O)C(O)C(=O)[CH]O + [H],3.516

substituent,molecule,product,bond dissociation enthalpy (eV)
methylthio,CSC(=O)CN,CS[C]=O + [CH2]N,3.292
chloromethyl,NCC(=O)CCl,[CH2]N + O=[C]CCl,3.323
H,NCC=O,[CH2]N + [CH]=O,3.334
methyl,CC(=O)CN,C[C]=O + [CH2]N,3.338
allyl,C=CCC(=O)CN,C=CC[C]=O + [CH2]N,3.344
phenyl,NCC(=O)c1ccccc1,[CH2]N + O=[C]c1ccccc1,3.356
cyclopropyl,NCC(=O)C1CC1,[CH2]N + O=[C]C1CC1,3.391
2-oxopropyl,CC(=O)CC(=O)CN,CC(=O)C[C]=O + [CH2]N,3.395
carboxy,NCC(=O)C(=O)O,[CH2]N + O=[C]C(=O)O,3.499
chloro,NCC(=O)Cl,[CH2]N + O=[C]Cl,3.499
amino,NCC(N)=O,[CH2]N + N[C]=O,3.549
methoxy,COC(=O)CN,CO[C]=O + [CH2]N,3.766

## Deprotonation enthalpy

substituent,molecule,product,deprotonation enthalpy (eV)
nitro,NCC(N)C[N+](=O)[O-],[NH-]C(CN)C[N+](=O)[O-],16.219
acetamido,CC(=O)NCC(N)CN,CC(=O)NCC([NH-])CN,16.299
hydroxy,NCC(N)CO,[NH-]C(CN)CO,16.418
trifluoromethyl,NCC(N)CC(F)(F)F,[NH-]C(CN)CC(F)(F)F,16.544
formyl,NCC(N)CC=O,[NH-]C(CN)CC=O,16.583
acetoxy,CC(=O)OCC(N)CN,CC(=O)OCC([NH-])CN,16.599
benzyl,NCC(N)CCc1ccccc1,[NH-]C(CN)CCc1ccccc1,16.644
phenyl,NCC(N)Cc1ccccc1,[NH-]C(CN)Cc1ccccc1,16.656
ethynyl,C#CCC(N)CN,C#CCC([NH-])CN,16.659
acetyl,CC(=O)CC(N)CN,CC(=O)CC([NH-])CN,16.663
methylthio,CSCC(N)CN,CSCC([NH-])CN,16.695
isopropyl,CC(C)CC(N)CN,CC(C)CC([NH-])CN,16.767
tert-butyl,CC(C)(C)CC(N)CN,CC(C)(C)CC([NH-])CN,16.778
methoxy,COCC(N)CN,COCC([NH-])CN,16.804
vinyl,C=CCC(N)CN,C=CCC([NH-])CN,16.841
cyclopropyl,NCC(N)CC1CC1,[NH-]C(CN)CC1CC1,16.856
dimethylamino,CN(C)CC(N)CN,CN(C)CC([NH-])CN,16.858
methyl,CCC(N)CN,CCC([NH-])CN,16.862
H,CC(N)CN,CC([NH-])CN,16.900
aminomethyl,NCCC(N)CN,[NH-]C(CN)CCN,16.930